**Geometry (calculated, isolated molecules, Å, at the energy minimum)**

NS(=O)(=O)/C(=N/O)c1ncon1, C3H4N4O4S

16
NS(=O)(=O)/C(=N/O)c1ncon1 C3H4N4O4S
C 2.084 -1.701 -0.162
N -1.860 0.361 -0.933
C 0.405 -0.576 -0.609
O -2.062 -0.711 -1.769
O 1.782 -1.959 -1.430
C -0.691 0.386 -0.420
N 1.289 -0.863 0.414
S -0.352 1.778 0.655
H 0.571 0.441 2.161
O -1.506 2.599 0.693
H -1.033 0.852 2.555
H -2.974 -0.588 -2.047
O 0.923 2.246 0.232
N 0.648 -1.202 -1.729
N -0.162 1.139 2.134
H 2.940 -2.202 0.255

Rotational constants (GHz): 1.364, 0.718, 0.533

NS(=O)(=O)/C(=N\O)c1ncon1, C3H4N4O4S

16
NS(=O)(=O)/C(=N\O)c1ncon1 C3H4N4O4S
H -1.850 -0.149 -1.046
N 1.892 1.544 -0.027
O -1.122 -2.035 1.607
O -1.587 0.416 1.554
H -1.707 -1.839 -0.910
O 1.495 -2.372 1.374
C 0.511 2.415 -1.478
C 0.829 0.810 -0.211
N -0.079 1.324 -1.116
N 1.623 -1.205 0.712
S -1.105 -0.766 0.938
H 0.172 3.152 -2.184
O 1.683 2.623 -0.891
H 0.559 -2.493 1.634
C 0.598 -0.460 0.491
N -1.913 -0.966 -0.448

Rotational constants (GHz): 1.483, 0.681, 0.529

CC(C)CSCCCO, C7H16OS

25
CC(C)CSCCCO C7H16OS
C -1.636 0.650 -1.400
C 0.366 -0.831 2.691
H -1.849 0.131 -0.463
H -0.035 1.761 -2.320
C -1.933 -0.290 -2.559
H 1.542 -1.595 0.325
C 2.085 0.721 1.726
H -3.009 -0.426 -2.652
H -0.024 0.800 1.372
H -0.438 -1.488 -2.331
H 2.046 1.347 2.617
H -0.101 1.933 -0.576
H -1.575 0.156 -3.494
H -0.600 -1.314 2.542
H -2.327 1.496 -1.455
S 1.129 0.013 -1.314
H 2.871 -0.024 1.874
H 0.310 -0.232 3.600
C 0.748 0.033 1.494
H -0.191 -1.364 0.133
C -0.223 1.220 -1.391
H 1.113 -1.611 2.849
H 2.369 1.342 0.878
O -1.396 -1.589 -2.386
C 0.758 -0.838 0.241

Rotational constants (GHz): 2.135, 0.735, 0.681

CC[C@H](O)[C@H](O)[N+](=O)[O-], C4H9NO4

18
CC[C@H](O)[C@H](O)[N+](=O)[O-] C4H9NO4
H 0.106 -1.698 0.739
H -0.103 1.814 0.115
C 0.804 -0.300 -1.332
C -1.667 1.022 1.378
H 0.460 0.672 1.318
C -0.356 0.880 0.620
O 0.811 -1.435 -2.096
H 0.913 0.580 -1.958
O -0.640 -1.509 0.157
H -1.924 0.092 1.879
N 2.041 -0.270 -0.433
H 0.383 -2.123 -1.569
C -0.421 -0.230 -0.414
O 2.711 0.746 -0.423
O 2.234 -1.257 0.267
H -1.273 -0.066 -1.077
H -1.596 1.807 2.128
H -2.482 1.275 0.700

Rotational constants (GHz): 2.293, 1.276, 1.048